## Computed conformers (isolated molecules, atoms numbered as in the SMILES, hydrogens last, from a machine-learned potential, ±0.1 kcal/mol)

### CC(=O)CO/C=C/S

conformer: shape | relative energy (kcal/mol)
1: C1-C2-C4-O5 4°; C2-C4-O5-C6 -178°; C4-O5-C6-C7 1°; C6-C7-S8-H16 116° | 0.00
2: C1-C2-C4-O5 -28°; C2-C4-O5-C6 -73°; C4-O5-C6-C7 3°; C6-C7-S8-H16 3° | 1.48
3: C1-C2-C4-O5 -2°; C2-C4-O5-C6 -180°; C4-O5-C6-C7 0°; C6-C7-S8-H16 -1° | 1.78
4: C1-C2-C4-O5 178°; C2-C4-O5-C6 -77°; C4-O5-C6-C7 2°; C6-C7-S8-H16 -2° | 3.81

### N#Cc1ccc([C@H]2N[C@H]2CO)cc1

1: C5-C6-C7-N8 -174°; N8-C9-C10-O11 -71°; C9-C10-O11-H21 58° | 0.00
2: C5-C6-C7-N8 6°; N8-C9-C10-O11 153°; C9-C10-O11-H21 -70° | 0.31
3: C5-C6-C7-N8 -170°; N8-C9-C10-O11 158°; C9-C10-O11-H21 178° | 0.98
4: C5-C6-C7-N8 32°; N8-C9-C10-O11 24°; C9-C10-O11-H21 -35°; hydrogen bond O11-H···N8 2.16 Å | 1.12
5: C5-C6-C7-N8 8°; N8-C9-C10-O11 -91°; C9-C10-O11-H21 176° | 1.69

### N#Cc1ccc([C@H]2N[C@@H]2CO)cc1

1: C5-C6-C7-N8 167°; N8-C9-C10-O11 -39°; C9-C10-O11-H21 170° | 0.00
2: C5-C6-C7-N8 -15°; N8-C9-C10-O11 -38°; C9-C10-O11-H21 -86° | 0.61
3: C5-C6-C7-N8 167°; N8-C9-C10-O11 82°; C9-C10-O11-H21 -53° | 1.51
4: C5-C6-C7-N8 56°; N8-C9-C10-O11 71°; C9-C10-O11-H21 -57° | 2.10
5: C5-C6-C7-N8 -40°; N8-C9-C10-O11 -160°; C9-C10-O11-H21 63° | 2.18